Geometry and vibrations, computed (isolated molecules, Å, at the energy minimum)

**NN[C@@]1(N)CCN[C@H]2CNCC[C@H]21, C8H19N5**

32
NN[C@@]1(N)CCN[C@H]2CNCC[C@H]21
H -2.8084 2.6360 -1.3803
H -0.0174 3.1380 0.8229
H -1.8370 -0.7702 -1.1647
N -1.9202 1.5960 0.0550
C 0.8514 0.2993 2.2606
H -2.5169 0.7999 0.2547
H 2.1389 -1.1701 1.7030
C -0.9021 -1.0732 -0.6841
H 2.1696 -1.1091 -1.8492
C -0.5150 0.8093 1.8361
H 0.8822 -3.0246 -0.0810
H 2.8828 -1.8558 -0.4269
H -2.2588 1.1887 -1.9103
C -0.5253 1.2428 0.3733
H -0.9147 -3.0357 -1.5956
H 0.8050 -0.0722 3.2843
C 1.9435 -1.4927 -0.8505
H -1.2554 0.0210 1.9873
H -0.8130 1.6609 2.4506
N 0.3292 2.4038 0.2156
H 0.2063 2.7465 -0.7311
C 1.4051 -0.3470 0.0008
H 1.5663 1.1305 2.2288
N -2.0429 1.9817 -1.3157
N 1.2524 -0.7983 1.3840
H -1.1563 -1.4819 0.2959
C 0.0410 0.1209 -0.5249
H -0.0825 -1.8066 -2.5371
H 0.2097 0.5564 -1.5167
H 2.1000 0.5000 -0.0668
N 1.0337 -2.6203 -0.9980
C -0.2514 -2.1739 -1.5200

Vibrational wavenumbers, cm⁻¹: 117, 131, 157, 180, 216, 252, 286, 293, 304, 324, 348, 365, 384, 403, 446, 488, 506, 557, 571, 633, 671, 763, 807, 815, 830, 848, 883, 900, 920, 934, 961, 966, 983, 1026, 1031, 1040, 1057, 1083, 1100, 1126, 1131, 1153, 1160, 1188, 1195, 1226, 1241, 1265, 1286, 1305, 1320, 1329, 1346, 1354, 1359, 1367, 1385, 1398, 1401, 1412, 1428, 1473, 1481, 1484, 1491, 1493, 1499, 1508, 1511, 1668, 1673, 2981, 2988, 3012, 3016, 3021, 3026, 3039, 3070, 3073, 3080, 3086, 3090, 3460, 3472, 3478, 3506, 3507, 3557, 3585
Zero-point energy: 184.8 kcal/mol
Entropy at 298.15 K (vibrations below 60 cm^-1 counted as 60): 435.6 J/(mol K)
Rotational constants (GHz): 1.172, 0.720, 0.547

**NN[C@@]1(N)CCS[C@@H]2CCCC[C@H]21, C9H19N3S**

32
NN[C@@]1(N)CCS[C@@H]2CCCC[C@H]21
N -0.1870 -2.1653 1.1768
C -0.5221 0.9691 1.3150
C 1.6236 -1.7653 -1.3452
C 0.7585 0.8519 -0.8540
H 2.3541 1.9668 0.0219
S 2.0047 -0.0626 -1.8300
H -0.4194 2.8521 2.3508
H -0.3863 3.3111 -0.0948
H -0.8073 -2.9594 1.0578
H 1.0566 3.9670 0.6618
H -0.7936 0.4128 2.2135
H 2.1312 -2.0251 -0.4176
H -3.5053 -2.0950 -0.1055
N -1.8645 -0.9854 -0.0799
H 1.6691 2.7211 -1.4054
C 0.1284 -1.9429 -1.1965
N -2.5561 -2.1873 -0.4352
C 0.5395 3.0376 0.4201
H -0.4710 -1.7152 2.0392
C 0.2032 2.2563 1.6818
H -1.4641 1.2293 0.8298
H -1.9874 -0.2865 -0.8082
H -2.5853 -2.3222 -1.4399
H 2.0212 -2.3906 -2.1424
H 1.1264 2.0260 2.2217
C 1.4128 2.1858 -0.4891
H -0.3598 -1.5301 -2.0842
C -0.4189 -1.2594 0.0669
C 0.3097 0.0733 0.3857
H -0.1240 -3.0029 -1.1408
H -0.1072 1.0484 -1.4960
H 1.2203 -0.2133 0.9218

Vibrational wavenumbers, cm⁻¹: 56, 75, 146, 163, 208, 226, 253, 282, 300, 316, 342, 351, 354, 377, 406, 441, 469, 486, 513, 540, 657, 701, 738, 762, 815, 838, 863, 873, 895, 909, 934, 948, 978, 989, 1002, 1032, 1066, 1072, 1086, 1093, 1121, 1129, 1140, 1154, 1162, 1202, 1218, 1234, 1254, 1288, 1300, 1310, 1320, 1329, 1342, 1368, 1370, 1378, 1382, 1388, 1392, 1397, 1479, 1486, 1487, 1489, 1491, 1495, 1506, 1668, 1674, 3000, 3019, 3020, 3024, 3027, 3031, 3044, 3064, 3075, 3076, 3081, 3083, 3090, 3118, 3435, 3468, 3481, 3561, 3587
Zero-point energy: 181.3 kcal/mol
Entropy at 298.15 K (vibrations below 60 cm^-1 counted as 60): 459.2 J/(mol K)
Rotational constants (GHz): 0.910, 0.641, 0.446